## Electron affinities of radicals, computed (isolated molecules, 298.15 K, ±0.5 kcal/mol)

radical	anion	electron affinity (kcal/mol)
NC(C[S])Cc1ccccc1	NC(C[S-])Cc1ccccc1	54.8
[O]C(=O)c1cc(F)no1	O=C([O-])c1cc(F)no1	100.3